## Bonds broken and formed, calculated (isolated molecules, 298.15 K, bond dissociation enthalpies in kJ/mol, ±2 kJ/mol)

CNS(=O)(=O)CN + bromine (BrBr) → NCS(=O)(=O)NCBr + hydrogen bromide (Br)
Broken: C-H in CNS(=O)(=O)CN 398.7, Br-Br in bromine (BrBr) 192.5
Formed: C-Br in NCS(=O)(=O)NCBr 278.7, H-Br in hydrogen bromide (Br) 364.7
ΔH = 591.2 - 643.4 = -52.2 kJ/mol